## Computed reaction energies (isolated molecules, 298.15 K, ±0.6 kcal/mol)

reaction: reaction enthalpy (kcal/mol), ΔG (kcal/mol)
N#CCC=NCB(O)O + C -> C=NCB(O)O + CCC#N: 5.3, 3.4
N#CCC=NCB(O)O + ClCl -> N#CCC=NC(Cl)B(O)O + Cl: -28.6, -28.0
N#CCC=NCB(O)O + O -> NC(=O)CC=NCB(O)O: -20.7, -8.7
N#CCC=NCB(O)O + ClCl -> N#CC(Cl)C=NCB(O)O + Cl: -22.5, -21.9
N#CCC=NCB(O)O + C -> C#N + CCC=NCB(O)O: 7.0, 6.6
N#CCC=NCB(O)O + [H][H] -> N#CCCNCB(O)O: -21.8, -12.7